**Computed bonds broken and formed (isolated molecules, 298.15 K, bond dissociation enthalpies in kJ/mol, ±2 kJ/mol)**

CCc1cc(C2CC2)no1 + OO -> OCc1cc(C2CC2)no1 + CO: ΔH -182.5 kJ/mol
  broken: C-C in CCc1cc(C2CC2)no1 325.2, O-O in OO 209.5
  formed: C-O in OCc1cc(C2CC2)no1 333.1, C-O in CO 384.1

FC(F)N1CC1c1ccco1 + Cl -> Clc1ccco1 + FC(F)N1CC1: ΔH 60.1 kJ/mol
  broken: C-C in FC(F)N1CC1c1ccco1 496.8, Cl-H in Cl 431.1
  formed: C-Cl in Clc1ccco1 423.1, C-H in FC(F)N1CC1 444.7